# Acidities of C[Si](C)(C)N=CC=CS (calculated, gas phase, 298.15 K, machine-learned potential, ±0.02 eV)

| ion formed | atom | deprotonation enthalpy (eV) |
| --- | --- | --- |
| C[Si](C)(C)N=CC=C[S-] | S | 14.396 |